**Calculated tautomeric equilibria (isolated molecules, 298.15 K, from a machine-learned potential, ±3 kJ/mol)**

| tautomer A | tautomer B | ΔH (A to B) (kJ/mol) | ΔG (A to B) (kJ/mol) |
| --- | --- | --- | --- |
| NNc1c(S(=O)(=O)CCl)nnc(O)c1O | NN=C1C(=O)C(O)NN=C1S(=O)(=O)CCl | 63.7 | 60.7 |
| NNc1c(S(=O)(=O)CCl)nnc(O)c1O | N=NC1=C(O)C(O)NN=C1S(=O)(=O)CCl | 93.2 | 92.1 |
| NNc1c(S(=O)(=O)CCl)nnc(O)c1O | NNC1=C(S(=O)(=O)CCl)N=NC(O)C1=O | 144.1 | 138.4 |
| NNc1c(S(=O)(=O)CCl)nnc(O)c1O | NN=C1C(S(=O)(=O)CCl)=NNC(=O)C1O | 27.1 | 24.5 |
| C=CCC1CCC(CC#N)C1=O | C=CCC1CCC(CC#N)=C1O | 39.5 | 40.2 |
| C=CCC1CCC(CC#N)C1=O | C=CCC1=C(O)C(CC#N)CC1 | 35.3 | 36.3 |
| C=CN(O)C1CCCN(C(F)(F)F)C1C(CO)[N+](=O)[O-] | C=CN(O)C1CCCN(C(F)(F)F)C1C(CO)=[N+]([O-])O | 52.3 | 51.8 |